# Electron affinities of radicals (computed, isolated molecules, 298.15 K, ±2 kJ/mol)

radical,anion,electron affinity (kJ/mol)
C[Si](C)(C)C([O])C=CC=O,C[Si](C)(C)C([O-])C=CC=O,217.0
Cc1ccc(C(=O)C=CC[O])cc1,Cc1ccc(C(=O)C=CC[O-])cc1,231.3